Conformers (computed, isolated molecules, atoms numbered as in the SMILES, hydrogens last, machine-learned potential, ±0.4 kJ/mol)

OB(O)C[C@@H](O)[C@H](O)Br:

conformer	shape	ΔE (kJ/mol)
1	H10-O1-B2-O3 -2°; O1-B2-O3-H11 178°; O1-B2-C4-C5 150°; B2-C4-C5-O6 58°; C4-C5-O6-H15 -175°; hydrogen bond O3-H···O6 1.96 Å; hydrogen bond O8-H···O6 2.27 Å	0.0
2	H10-O1-B2-O3 -2°; O1-B2-O3-H11 178°; O1-B2-C4-C5 152°; B2-C4-C5-O6 55°; C4-C5-O6-H15 175°; hydrogen bond O3-H···O6 1.92 Å	7.7
3	H10-O1-B2-O3 179°; O1-B2-O3-H11 0°; O1-B2-C4-C5 177°; B2-C4-C5-O6 174°; C4-C5-O6-H15 -173°; hydrogen bond O8-H···O6 2.23 Å	9.9

OB(O)C[C@@H](O)[C@@H](O)C1CC1:

conformer	shape	ΔE (kJ/mol)
1	H12-O1-B2-O3 -2°; O1-B2-O3-H13 178°; O1-B2-C4-C5 153°; B2-C4-C5-O6 55°; C4-C5-O6-H17 168°; hydrogen bond O3-H···O6 1.91 Å; hydrogen bond O6-H···O8 2.21 Å	0.0
2	H12-O1-B2-O3 176°; O1-B2-O3-H13 -3°; O1-B2-C4-C5 48°; B2-C4-C5-O6 -54°; C4-C5-O6-H17 -86°; hydrogen bond O1-H···O6 2.02 Å	5.8
3	H12-O1-B2-O3 -1°; O1-B2-O3-H13 180°; O1-B2-C4-C5 -47°; B2-C4-C5-O6 164°; C4-C5-O6-H17 -50°; hydrogen bond O8-H···O6 2.19 Å	14.8